Bond dissociation enthalpies (calculated, gas phase, 298.15 K, ±0.02 eV)

**O=C1OCCC1CO**

bond  radicals formed        bond dissociation enthalpy (eV)
C-C   O=C1[CH]CCO1 + [CH2]O  3.648
C-H   O=C1OCC[C]1CO + [H]    4.065
C-H   O=C1OCCC1[CH]O + [H]   4.094
C-O   [CH2]C1CCOC1=O + [OH]  4.195
C-H   O=C1O[CH]CC1CO + [H]   4.236
C-H   O=C1OC[CH]C1CO + [H]   4.310
O-H   [O]CC1CCOC1=O + [H]    4.660

**O=C1OCCC1O**

bond  radicals formed      bond dissociation enthalpy (eV)
C-H   O=C1OCC[C]1O + [H]   3.694
C-O   O=C1[CH]CCO1 + [OH]  3.908
C-H   O=C1O[CH]CC1O + [H]  4.249
C-H   O=C1OC[CH]C1O + [H]  4.390
O-H   [O]C1CCOC1=O + [H]   4.693

**O=C1OCCC1OC(F)(F)F**

bond  radicals formed              bond dissociation enthalpy (eV)
C-O   O=C1[CH]CCO1 + [O]C(F)(F)F   3.854
C-H   O=C1OCC[C]1OC(F)(F)F + [H]   4.060
C-H   O=C1O[CH]CC1OC(F)(F)F + [H]  4.240
C-H   O=C1OC[CH]C1OC(F)(F)F + [H]  4.335
C-O   [O]C1CCOC1=O + F[C](F)F      4.426
C-F   O=C1OCCC1O[C](F)F + [F]      5.522